Calculated conformers of C/C(=C\C(=O)O)C1CCC1 (isolated molecules, atoms numbered as in the SMILES, hydrogens last, ±0.4 kJ/mol)

conformer: shape, energy above the lowest (kJ/mol)
1: C2-C3-C4-O5 4°; C3-C4-O6-H15 -180°; C1-C2-C7-C8 -58°, 0.00
2: C2-C3-C4-O5 -8°; C3-C4-O6-H15 180°; C1-C2-C7-C8 -63°, 3.33
3: C2-C3-C4-O5 172°; C3-C4-O6-H15 -179°; C1-C2-C7-C8 166°, 7.26
4: C2-C3-C4-O5 175°; C3-C4-O6-H15 -180°; C1-C2-C7-C8 60°, 7.51
5: C2-C3-C4-O5 0°; C3-C4-O6-H15 -180°; C1-C2-C7-C8 130°, 8.21